Isomers (calculated, isolated molecules, 298.15 K, machine-learned potential, ±1 kJ/mol)

C12H28N3PS:

| isomer | ΔH relative to the lowest isomer listed (kJ/mol) |
| --- | --- |
| CS[C@@H]1CC[C@@H]([C@@H](C)NN)C[C@@H](P(C)C)[C@@H]1N | 0.0 |
| CS[C@@H]1CC[C@@H]([C@H](C)NN)C[C@H](P(C)C)[C@@H]1N | 1.5 |
| CS[C@@H]1CC[C@@H]([C@@H](C)NN)C[C@H](P(C)C)[C@H]1N | 3.5 |
| CS[C@@H]1CC[C@@H]([C@H](C)NN)C[C@@H](P(C)C)[C@H]1N | 8.1 |

C5H8O2:

| isomer | ΔH relative to the lowest isomer listed (kJ/mol) |
| --- | --- |
| C[C@@H](C=O)[C@H]1CO1 | 0.0 |
| C[C@@H](C=O)[C@@H]1CO1 | 0.8 |

C11H12N4O5S2:

| isomer | ΔH relative to the lowest isomer listed (kJ/mol) |
| --- | --- |
| C#Cc1nsc(N(CC)C(=O)[C@@H]2[C@@H](C(=O)O)[C@H]2S(N)(=O)=O)n1 | 0.0 |
| C#Cc1nsc(N(CC)C(=O)[C@@H]2[C@H](C(=O)O)[C@H]2S(N)(=O)=O)n1 | 5.8 |
| C#Cc1nsc(N(CC)C(=O)[C@@H]2[C@@H](C(=O)O)[C@@H]2S(N)(=O)=O)n1 | 6.2 |
| C#Cc1nsc(N(CC)C(=O)[C@@H]2[C@H](C(=O)O)[C@@H]2S(N)(=O)=O)n1 | 25.5 |

C12H9N:

| isomer | ΔH relative to the lowest isomer listed (kJ/mol) |
| --- | --- |
| C#CC/C=C/c1ccc(C#N)cc1 | 0.0 |
| C#CC/C=C\c1ccc(C#N)cc1 | 8.8 |